One bond to hydrogen stretched or pressed, calculated positions (Å) and forces (eV/Å, ±0.009). Atoms in the order of the SMILES, hydrogens last

| molecule | bond | relaxed length (Å) | length (Å) | force on H, away from its neighbour (eV/Å) | energy above the relaxed shape (eV) |
| --- | --- | --- | --- | --- | --- |
| CSNC(=O)O | C1–H9 | 1.086 | 0.956 | 6.477 | 0.371 |

CSNC(=O)O:

11
positions, forces
C -1.855 -0.596 0.163 -3.602 3.878 -3.308
S -1.196 1.071 0.286 -0.025 0.063 -0.015
N 0.315 0.879 -0.425 0.008 -0.023 0.029
C 1.363 0.287 0.222 -0.012 -0.006 0.015
O 1.342 -0.185 1.328 0.006 0.013 -0.044
O 2.454 0.291 -0.580 -0.010 0.001 0.015
H -1.933 -0.910 -0.875 -0.067 0.062 -0.038
H -2.850 -0.557 0.604 -0.043 0.057 -0.059
H -1.309 -1.199 0.666 3.728 -4.046 3.418
H 0.452 1.145 -1.384 0.005 0.004 -0.011
H 3.147 -0.145 -0.073 0.013 -0.005 -0.001